**Computed effects of one substituent (gas phase, 298.15 K, ±2 kJ/mol)**

Bond dissociation enthalpy:

substituent: molecule | product | bond dissociation enthalpy (kJ/mol)
methylthio: CSCC(=O)CS(C)(=O)=O | CSCC(=O)[CH]S(C)(=O)=O + [H] | 414
carboxy: CS(=O)(=O)CC(=O)CC(=O)O | CS(=O)(=O)[CH]C(=O)CC(=O)O + [H] | 418
methyl: CCC(=O)CS(C)(=O)=O | CCC(=O)[CH]S(C)(=O)=O + [H] | 416
ethynyl: C#CCC(=O)CS(C)(=O)=O | C#CCC(=O)[CH]S(C)(=O)=O + [H] | 420
hydroxy: CS(=O)(=O)CC(=O)CO | CS(=O)(=O)[CH]C(=O)CO + [H] | 419
aminomethyl: CS(=O)(=O)CC(=O)CCN | CS(=O)(=O)[CH]C(=O)CCN + [H] | 420
nitro: CS(=O)(=O)CC(=O)C[N+](=O)[O-] | CS(=O)(=O)[CH]C(=O)C[N+](=O)[O-] + [H] | 408
acetamido: CC(=O)NCC(=O)CS(C)(=O)=O | CC(=O)NCC(=O)[CH]S(C)(=O)=O + [H] | 423
acetyl: CC(=O)CC(=O)CS(C)(=O)=O | CC(=O)CC(=O)[CH]S(C)(=O)=O + [H] | 405
formyl: CS(=O)(=O)CC(=O)CC=O | CS(=O)(=O)[CH]C(=O)CC=O + [H] | 408
fluoro: CS(=O)(=O)CC(=O)CF | CS(=O)(=O)[CH]C(=O)CF + [H] | 419
trifluoromethyl: CS(=O)(=O)CC(=O)CC(F)(F)F | CS(=O)(=O)[CH]C(=O)CC(F)(F)F + [H] | 415
ethyl: CCCC(=O)CS(C)(=O)=O | CCCC(=O)[CH]S(C)(=O)=O + [H] | 416
cyclopropyl: CS(=O)(=O)CC(=O)CC1CC1 | CS(=O)(=O)[CH]C(=O)CC1CC1 + [H] | 417
phenyl: CS(=O)(=O)CC(=O)Cc1ccccc1 | CS(=O)(=O)[CH]C(=O)Cc1ccccc1 + [H] | 417
dimethylamino: CN(C)CC(=O)CS(C)(=O)=O | CN(C)CC(=O)[CH]S(C)(=O)=O + [H] | 412
trifluoromethoxy: CS(=O)(=O)CC(=O)COC(F)(F)F | CS(=O)(=O)[CH]C(=O)COC(F)(F)F + [H] | 420
chloro: CS(=O)(=O)CC(=O)CCl | CS(=O)(=O)[CH]C(=O)CCl + [H] | 418
methoxy: COCC(=O)CS(C)(=O)=O | COCC(=O)[CH]S(C)(=O)=O + [H] | 420
methylsulfonyl: CS(=O)(=O)CC(=O)CS(C)(=O)=O | CS(=O)(=O)[CH]C(=O)CS(C)(=O)=O + [H] | 409

substituent: molecule | product | bond dissociation enthalpy (kJ/mol)
4-pyridyl: COC(CNC(C)=O)(OC)c1ccncc1 | C[O] + CO[C](CNC(C)=O)c1ccncc1 | 339
fluoro: COC(F)(CNC(C)=O)OC | C[O] + CO[C](F)CNC(C)=O | 414
mercapto: COC(S)(CNC(C)=O)OC | C[O] + CO[C](S)CNC(C)=O | 355
H: COC(CNC(C)=O)OC | C[O] + CO[CH]CNC(C)=O | 374
dimethylphosphino: COC(CNC(C)=O)(OC)P(C)C | C[O] + CO[C](CNC(C)=O)P(C)C | 351
isopropyl: COC(CNC(C)=O)(OC)C(C)C | C[O] + CO[C](CNC(C)=O)C(C)C | 372
isopropenyl: C=C(C)C(CNC(C)=O)(OC)OC | C=C(C)[C](CNC(C)=O)OC + C[O] | 325

Deprotonation enthalpy:

substituent: molecule | product | deprotonation enthalpy (kJ/mol)
methoxycarbonyl: COC(=O)CCC(C)N(C)C | COC(=O)[CH-]CC(C)N(C)C | 1552
carboxy: CC(CCC(=O)O)N(C)C | CC(C[CH-]C(=O)O)N(C)C | 1538
nitro: CC(CC[N+](=O)[O-])N(C)C | CC(C[CH-][N+](=O)[O-])N(C)C | 1483
cyano: CC(CCC#N)N(C)C | CC(C[CH-]C#N)N(C)C | 1567
acetyl: CC(=O)CCC(C)N(C)C | CC(=O)[CH-]CC(C)N(C)C | 1524
formyl: CC(CCC=O)N(C)C | CC(C[CH-]C=O)N(C)C | 1515
methylsulfonyl: CC(CCS(C)(=O)=O)N(C)C | CC(C[CH-]S(C)(=O)=O)N(C)C | 1538
carbamoyl: CC(CCC(N)=O)N(C)C | CC(C[CH-]C(N)=O)N(C)C | 1565